# Geometry (calculated, isolated molecules, Å, at the energy minimum)

18
C5H7BN2O3
O -1.63 -0.34 1.03
H 2.37 1.08 -3.16
H 0.22 -1.37 -0.34
H -0.30 -1.81 3.53
H -1.33 1.60 0.99
O -2.23 -2.29 2.17
H 1.74 -1.20 -2.31
C 1.71 0.95 -2.31
C 1.18 2.06 -1.67
H -2.94 -2.26 1.52
B -1.38 -1.23 2.05
C 0.51 -0.41 -0.75
N 0.35 1.99 -0.62
O -0.33 -1.09 2.89
C 0.04 0.77 -0.18
C 1.36 -0.31 -1.84
H 1.42 3.06 -2.00
N -0.75 0.78 0.98

Structure: OB(O)ONc1ccccn1

12
C2H3BN2O3S
S 0.06 -1.86 -0.48
C 0.64 -0.25 -0.51
N 2.10 -1.43 -1.82
O 0.15 0.85 0.10
N 1.31 -2.39 -1.48
O -1.27 2.11 1.39
H -2.43 -0.22 1.65
B -0.97 0.88 0.89
O -1.66 -0.28 1.10
H 2.36 0.65 -1.50
C 1.76 -0.22 -1.29
H -2.05 2.15 1.94

Structure: OB(O)Oc1cnns1